Computed conformers (gas phase, atoms numbered as in the SMILES, hydrogens last, ±0.4 kJ/mol)

**CS(=O)(=O)C1(/C=N\O)CCCC1**

| conformer | shape | relative energy (kJ/mol) |
| --- | --- | --- |
| 1 | C1-S2-C5-C6 65°; S2-C5-C6-N7 -173°; C6-N7-O8-H17 -179° | 0.00 |
| 2 | C1-S2-C5-C6 -65°; S2-C5-C6-N7 89°; C6-N7-O8-H17 178° | 2.30 |
| 3 | C1-S2-C5-C6 -62°; S2-C5-C6-N7 -177°; C6-N7-O8-H17 179° | 3.64 |
| 4 | C1-S2-C5-C6 175°; S2-C5-C6-N7 176°; C6-N7-O8-H17 179° | 6.98 |

**CS[C@@H]1C[C@@H]1/C=C/N(C)C**

| conformer | shape | relative energy (kJ/mol) |
| --- | --- | --- |
| 1 | C1-S2-C3-C4 145°; C4-C5-C6-C7 151°; C6-C7-N8-C9 8° | 0.00 |
| 2 | C1-S2-C3-C4 -74°; C4-C5-C6-C7 145°; C6-C7-N8-C9 -8° | 4.69 |
| 3 | C1-S2-C3-C4 146°; C4-C5-C6-C7 11°; C6-C7-N8-C9 -8° | 6.34 |